Effects of one substituent, computed (gas phase, 298.15 K, ±0.02 eV)

**Bond dissociation enthalpy**

| substituent | molecule | product | bond dissociation enthalpy (eV) |
| --- | --- | --- | --- |
| methylsulfinyl | CS(=O)CSC(=O)CN | CS(=O)C[S] + NC[C]=O | 3.236 |
| H | CSC(=O)CN | C[S] + NC[C]=O | 3.226 |
| dihydroxyboryl | NCC(=O)SCB(O)O | NC[C]=O + OB(O)C[S] | 3.257 |
| methoxy | COCSC(=O)CN | COC[S] + NC[C]=O | 3.226 |
| 4-aminophenyl | NCC(=O)SCc1ccc(N)cc1 | NC[C]=O + Nc1ccc(C[S])cc1 | 3.280 |
| cyclopropyl | NCC(=O)SCC1CC1 | NC[C]=O + [S]CC1CC1 | 3.272 |

| substituent | molecule | product | bond dissociation enthalpy (eV) |
| --- | --- | --- | --- |
| carboxy | CC(=O)C1CCN(C(=O)O)C1 | CC(=O)C1[CH]CN(C(=O)O)C1 + [H] | 4.291 |
| methylsulfonyl | CC(=O)C1CCN(S(C)(=O)=O)C1 | CC(=O)C1[CH]CN(S(C)(=O)=O)C1 + [H] | 4.308 |
| trifluoromethyl | CC(=O)C1CCN(C(F)(F)F)C1 | CC(=O)C1[CH]CN(C(F)(F)F)C1 + [H] | 4.249 |
| acetoxy | CC(=O)ON1CCC(C(C)=O)C1 | CC(=O)ON1C[CH]C(C(C)=O)C1 + [H] | 4.264 |
| H | CC(=O)C1CCNC1 | CC(=O)C1[CH]CNC1 + [H] | 4.261 |
| dimethylamino | CC(=O)C1CCN(N(C)C)C1 | CC(=O)C1[CH]CN(N(C)C)C1 + [H] | 4.280 |
| cyclopropyl | CC(=O)C1CCN(C2CC2)C1 | CC(=O)C1[CH]CN(C2CC2)C1 + [H] | 4.253 |
| ethynyl | C#CN1CCC(C(C)=O)C1 | C#CN1C[CH]C(C(C)=O)C1 + [H] | 4.246 |

**Deprotonation enthalpy**

| substituent | molecule | product | deprotonation enthalpy (eV) |
| --- | --- | --- | --- |
| chloro | COP(=O)(OC)OCC(=O)OCCl | COP(=O)(OC)O[CH-]C(=O)OCCl | 15.184 |
| acetyl | COP(=O)(OC)OCC(=O)OCC(C)=O | COP(=O)(OC)O[CH-]C(=O)OCC(C)=O | 15.198 |
| H | COC(=O)COP(=O)(OC)OC | COC(=O)[CH-]OP(=O)(OC)OC | 15.698 |
| carbamoyl | COP(=O)(OC)OCC(=O)OCC(N)=O | COP(=O)(OC)O[CH-]C(=O)OCC(N)=O | 15.334 |
| vinyl | C=CCOC(=O)COP(=O)(OC)OC | C=CCOC(=O)[CH-]OP(=O)(OC)OC | 15.544 |
| methylthio | COP(=O)(OC)OCC(=O)OCSC | COP(=O)(OC)O[CH-]C(=O)OCSC | 15.390 |
| methylsulfonyl | COP(=O)(OC)OCC(=O)OCS(C)(=O)=O | COP(=O)(OC)O[CH-]C(=O)OCS(C)(=O)=O | 15.007 |
| tert-butyl | COP(=O)(OC)OCC(=O)OCC(C)(C)C | COP(=O)(OC)O[CH-]C(=O)OCC(C)(C)C | 15.544 |